**Calculated reaction energies (gas phase, 298.15 K, ±3 kJ/mol)**

reaction: type; ΔH (kJ/mol)
O=CCCCCc1ccccc1 + methane, C → formaldehyde, C=O + CCCCCc1ccccc1: exchange of groups with methane; 46
O=CCCCCc1ccccc1 + hydroxylamine, NO → ON=CCCCCc1ccccc1 + water, O: oxime formation; -51
O=CCCCCc1ccccc1 + methylamine, CN → CN=CCCCCc1ccccc1 + water, O: imine formation with methylamine; -17
O=CCCCCc1ccccc1 + methanol, CO → COC(O)CCCCc1ccccc1: addition of methanol to the carbonyl group; -47
O=CCCCO → C=CCC=O + water, O: loss of water; 43
O=CCCCO + methane, C → propanal, CCC=O + ethanol, CCO: exchange of groups with methane; 13
O=CCCCO + chlorine, ClCl → O=CC(Cl)CCO + hydrogen chloride, Cl: chlorination of a saturated carbon; -116
O=CCCCO → O=CCCC=O + hydrogen, [H][H]: loss of hydrogen from the alcohol; 68